Calculated conformers (gas phase, atoms numbered as in the SMILES, hydrogens last, ±0.1 kcal/mol):

Nc1ccc(C[C@H](F)CO)cc1:

conformer: shape | relative energy (kcal/mol)
1: H13-N1-C2-C3 -156°; C4-C5-C6-C7 -93°; C5-C6-C7-F8 -175°; C6-C7-C9-O10 56°; C7-C9-O10-H22 60° | 0.00
2: H13-N1-C2-C3 -27°; C4-C5-C6-C7 -104°; C5-C6-C7-F8 -174°; C6-C7-C9-O10 179°; C7-C9-O10-H22 -55° | 0.57
3: H13-N1-C2-C3 -27°; C4-C5-C6-C7 -75°; C5-C6-C7-F8 68°; C6-C7-C9-O10 -177°; C7-C9-O10-H22 -59° | 1.12
4: H13-N1-C2-C3 -156°; C4-C5-C6-C7 -98°; C5-C6-C7-F8 -65°; C6-C7-C9-O10 179°; C7-C9-O10-H22 -54° | 1.15
5: H13-N1-C2-C3 26°; C4-C5-C6-C7 -102°; C5-C6-C7-F8 179°; C6-C7-C9-O10 -83°; C7-C9-O10-H22 66° | 1.74

O=C(O)[C@H](CO)CC(F)(F)F:

1: O1-C2-O3-H12 2°; O1-C2-C4-C5 58°; C2-C4-C5-O6 -68°; C4-C5-O6-H16 53°; C2-C4-C7-C8 -71°; hydrogen bond O6-H···O1 2.11 Å | 0.00
2: O1-C2-O3-H12 1°; O1-C2-C4-C5 -6°; C2-C4-C5-O6 65°; C4-C5-O6-H16 -71°; C2-C4-C7-C8 68°; hydrogen bond O6-H···O1 2.19 Å | 0.59
3: O1-C2-O3-H12 -1°; O1-C2-C4-C5 6°; C2-C4-C5-O6 58°; C4-C5-O6-H16 -70°; C2-C4-C7-C8 -171°; hydrogen bond O6-H···O1 2.15 Å | 0.81
4: O1-C2-O3-H12 1°; O1-C2-C4-C5 79°; C2-C4-C5-O6 178°; C4-C5-O6-H16 -73°; C2-C4-C7-C8 -79° | 1.41
5: O1-C2-O3-H12 -2°; O1-C2-C4-C5 -109°; C2-C4-C5-O6 -75°; C4-C5-O6-H16 58°; C2-C4-C7-C8 -66° | 1.75

18
O=C(O)[C@H](CO)CC(F)(F)F conformer 1, 0.00 kcal/mol
O -1.2717 -1.3040 1.1477
C -0.1303 -0.9123 1.0812
O 0.8864 -1.5247 1.6990
C 0.2843 0.3442 0.3551
C -0.4828 1.5184 0.9818
O -1.8648 1.4686 0.7215
C -0.0316 0.2549 -1.1356
C 0.8499 -0.7165 -1.8694
F 2.1451 -0.3831 -1.7804
F 0.7338 -1.9619 -1.3865
F 0.5417 -0.7634 -3.1681
H 0.5181 -2.3012 2.1413
H 1.3509 0.5030 0.5080
H -0.1169 2.4464 0.5455
H -0.2790 1.5479 2.0567
H -2.1776 0.5971 0.9897
H -1.0655 -0.0442 -1.2900
H 0.1100 1.2308 -1.5976

18
O=C(O)[C@H](CO)CC(F)(F)F conformer 2, 0.59 kcal/mol
O 0.4316 2.1033 -0.9214
C 0.9053 1.1487 -0.3590
O 1.9841 1.2390 0.4369
C 0.4091 -0.2736 -0.5015
C -0.8639 -0.3015 -1.3438
O -0.6074 0.1047 -2.6701
C 0.3123 -1.0062 0.8388
C -0.7510 -0.4867 1.7720
F -1.9874 -0.7746 1.3445
F -0.6218 -1.0269 2.9876
F -0.6872 0.8440 1.9167
H 2.2393 2.1705 0.4520
H 1.1839 -0.7877 -1.0772
H -1.6357 0.3185 -0.8858
H -1.2362 -1.3233 -1.3932
H -0.4276 1.0489 -2.6332
H 1.2596 -0.9382 1.3679
H 0.0930 -2.0589 0.6689

18
O=C(O)[C@H](CO)CC(F)(F)F conformer 3, 0.81 kcal/mol
O -1.3003 1.7745 1.3850
C -0.6138 0.7837 1.4159
O -0.5091 0.0145 2.5132
C 0.2147 0.2574 0.2654
C 0.1675 1.2461 -0.8967
O 0.6428 2.5190 -0.5220
C -0.2856 -1.1474 -0.0883
C 0.5805 -1.8813 -1.0793
F 1.8731 -1.8480 -0.7364
F 0.4878 -1.3794 -2.3176
F 0.2198 -3.1671 -1.1533
H -1.0589 0.4247 3.1929
H 1.2414 0.1836 0.6299
H 0.8139 0.8987 -1.6969
H -0.8536 1.3009 -1.2854
H -0.0137 2.8936 0.0719
H -0.3149 -1.7626 0.8083
H -1.2918 -1.1110 -0.5067

18
O=C(O)[C@H](CO)CC(F)(F)F conformer 4, 1.41 kcal/mol
O 0.5763 0.7959 2.1353
C 0.1616 -0.1765 1.5627
O -0.2876 -1.2717 2.2015
C 0.1537 -0.3509 0.0623
C 1.5785 -0.7406 -0.3558
O 1.6740 -0.9820 -1.7440
C -0.2680 0.9311 -0.6417
C -1.7567 1.1306 -0.6231
F -2.2517 1.1070 0.6232
F -2.1027 2.2996 -1.1675
F -2.3940 0.1692 -1.3092
H -0.2096 -1.0890 3.1471
H -0.5183 -1.1711 -0.1916
H 1.9073 -1.6077 0.2215
H 2.2528 0.0865 -0.1401
H 1.2469 -1.8180 -1.9398
H 0.1937 1.7900 -0.1573
H 0.0440 0.8975 -1.6834